Calculated deprotonation enthalpies (isolated molecules, 298.15 K, ±0.5 kcal/mol)

CN(C)c1csc(CO)n1

ion formed	atom	deprotonation enthalpy (kcal/mol)
CN(C)c1csc(C[O-])n1	O	363.2

COC1CC([N+](=O)[O-])OC1=O

ion formed	atom	deprotonation enthalpy (kcal/mol)
COC1C[C-]([N+](=O)[O-])OC1=O	C	350.3
CO[C-]1CC([N+](=O)[O-])OC1=O	C	355.0

NC1CC1CO

ion formed	atom	deprotonation enthalpy (kcal/mol)
NC1CC1C[O-]	O	376.3
[NH-]C1CC1CO	N	377.9

CC(=O)OCSCS

ion formed	atom	deprotonation enthalpy (kcal/mol)
CC(=O)OCSC[S-]	S	342.3
[CH2-]C(=O)OCSCS	C	357.5

CS(=O)(=O)CNc1cccc([N+](=O)[O-])c1

ion formed	atom	deprotonation enthalpy (kcal/mol)
CS(=O)(=O)C[N-]c1cccc([N+](=O)[O-])c1	N	337.3
CS(=O)(=O)[CH-]Nc1cccc([N+](=O)[O-])c1	C	350.9
[CH2-]S(=O)(=O)CNc1cccc([N+](=O)[O-])c1	C	354.2

C=CC(CN)OCC=CC#N

ion formed	atom	deprotonation enthalpy (kcal/mol)
C=CC(C[NH-])OCC=CC#N	N	381.9